Computed conformers (isolated molecules, atoms numbered as in the SMILES, hydrogens last, ±0.1 kcal/mol)

**C[Si](C)(C)NCc1nn([Si](C)(C)CBr)nc1S(C)(=O)=O**

conformer,shape,ΔE (kcal/mol)
1,C1-Si2-N5-C6 -43°; Si2-N5-C6-C7 -62°; N5-C6-C7-N8 106°; N8-N9-Si10-C11 65°; N9-Si10-C13-Br14 180°,0.00
2,C1-Si2-N5-C6 77°; Si2-N5-C6-C7 -67°; N5-C6-C7-N8 109°; N8-N9-Si10-C11 98°; N9-Si10-C13-Br14 62°,0.04
3,C1-Si2-N5-C6 60°; Si2-N5-C6-C7 -78°; N5-C6-C7-N8 118°; N8-N9-Si10-C11 -12°; N9-Si10-C13-Br14 59°; hydrogen bond N5-H···O19 2.30 Å,0.27
4,C1-Si2-N5-C6 180°; Si2-N5-C6-C7 73°; N5-C6-C7-N8 -112°; N8-N9-Si10-C11 -34°; N9-Si10-C13-Br14 180°; hydrogen bond N5-H···O19 2.27 Å,0.31
5,C1-Si2-N5-C6 61°; Si2-N5-C6-C7 73°; N5-C6-C7-N8 -116°; N8-N9-Si10-C11 44°; N9-Si10-C13-Br14 179°,0.32

**C[Si](C)(C)NCn1nc(NN)nc1C(F)(F)F**

conformer,shape,ΔE (kcal/mol)
1,C1-Si2-N5-C6 85°; Si2-N5-C6-N7 -73°; N5-C6-N7-N8 85°; N8-C9-N10-N11 19°; C9-N10-N11-H31 30°,0.00
2,C1-Si2-N5-C6 59°; Si2-N5-C6-N7 73°; N5-C6-N7-N8 55°; N8-C9-N10-N11 19°; C9-N10-N11-H31 -85°,0.62
3,C1-Si2-N5-C6 59°; Si2-N5-C6-N7 73°; N5-C6-N7-N8 54°; N8-C9-N10-N11 -158°; C9-N10-N11-H31 -85°,1.22
4,C1-Si2-N5-C6 -64°; Si2-N5-C6-N7 76°; N5-C6-N7-N8 56°; N8-C9-N10-N11 -159°; C9-N10-N11-H31 -85°,1.24

**C[Si](C)(C)NN(CO)Cc1nnc(Cl)nc1Cl**

conformer,shape,ΔE (kcal/mol)
1,C1-Si2-N5-N6 -179°; Si2-N5-N6-C7 -115°; N5-N6-C7-O8 -62°; N6-C7-O8-H30 72°; N5-N6-C9-C10 -70°,0.00
2,C1-Si2-N5-N6 -61°; Si2-N5-N6-C7 112°; N5-N6-C7-O8 -172°; N6-C7-O8-H30 59°; N5-N6-C9-C10 69°,1.11
3,C1-Si2-N5-N6 -175°; Si2-N5-N6-C7 102°; N5-N6-C7-O8 62°; N6-C7-O8-H30 -156°; N5-N6-C9-C10 64°,1.92
4,C1-Si2-N5-N6 62°; Si2-N5-N6-C7 104°; N5-N6-C7-O8 -163°; N6-C7-O8-H30 59°; N5-N6-C9-C10 -60°,3.44

**C[Si](C)(C)NN[C@@H]1SC[C@H](Br)[C@@H]1OC(F)(F)F**

conformer,shape,ΔE (kcal/mol)
1,C1-Si2-N5-N6 176°; Si2-N5-N6-C7 -106°; N5-N6-C7-S8 -59°; C10-C12-O13-C14 127°; C12-O13-C14-F15 -177°,0.00
2,C1-Si2-N5-N6 57°; Si2-N5-N6-C7 129°; N5-N6-C7-S8 -168°; C10-C12-O13-C14 126°; C12-O13-C14-F15 -175°,0.24
3,C1-Si2-N5-N6 64°; Si2-N5-N6-C7 -138°; N5-N6-C7-S8 -62°; C10-C12-O13-C14 149°; C12-O13-C14-F15 176°,0.55
4,C1-Si2-N5-N6 -56°; Si2-N5-N6-C7 -140°; N5-N6-C7-S8 -62°; C10-C12-O13-C14 97°; C12-O13-C14-F15 -177°,1.12

**C[Si](C)(C)NS(=O)(=O)[C@@]12CCO[C@@H]1CCS2**

conformer,shape,ΔE (kcal/mol)
1,C1-Si2-N5-S6 176°; Si2-N5-S6-O7 -124°; N5-S6-C9-C10 -174°,0.00
2,C1-Si2-N5-S6 -59°; Si2-N5-S6-O7 -6°; N5-S6-C9-C10 68°,0.28
3,C1-Si2-N5-S6 -65°; Si2-N5-S6-O7 -124°; N5-S6-C9-C10 74°,0.99
4,C1-Si2-N5-S6 -130°; Si2-N5-S6-O7 158°; N5-S6-C9-C10 80°,2.12

**C[Si](C)(C)NS(=O)(=O)COc1nnsn1**

conformer,shape,ΔE (kcal/mol)
1,C1-Si2-N5-S6 -176°; Si2-N5-S6-O7 0°; N5-S6-C9-O10 -49°; S6-C9-O10-C11 94°; C9-O10-C11-N12 -176°,0.00
2,C1-Si2-N5-S6 55°; Si2-N5-S6-O7 149°; N5-S6-C9-O10 -61°; S6-C9-O10-C11 -90°; C9-O10-C11-N12 165°,0.52
3,C1-Si2-N5-S6 58°; Si2-N5-S6-O7 135°; N5-S6-C9-O10 63°; S6-C9-O10-C11 88°; C9-O10-C11-N12 18°,1.02
4,C1-Si2-N5-S6 54°; Si2-N5-S6-O7 149°; N5-S6-C9-O10 -61°; S6-C9-O10-C11 -85°; C9-O10-C11-N12 -27°,1.16
5,C1-Si2-N5-S6 62°; Si2-N5-S6-O7 -15°; N5-S6-C9-O10 -169°; S6-C9-O10-C11 85°; C9-O10-C11-N12 20°,2.43